# Calculated isomers (gas phase, 298.15 K, from a machine-learned potential, ±1 kJ/mol)

## C9H12O2

| isomer | relative enthalpy (kJ/mol) |
| --- | --- |
| C#C[C@@H]1CCC[C@@H]1C(=O)OC | 2.1 |
| C#C[C@@H]1CCC[C@H]1C(=O)OC | 0.0 |

## C7H14O3S2

| isomer | relative enthalpy (kJ/mol) |
| --- | --- |
| CCO[C@@H]1CCS[C@@H]1S(C)(=O)=O | 8.3 |
| CCO[C@@H]1CCS[C@H]1S(C)(=O)=O | 0.0 |

## C9H13NO2

| isomer | relative enthalpy (kJ/mol) |
| --- | --- |
| C#CN1C[C@@H]2C[C@@H](CO)O[C@H]2C1 | 59.8 |
| C#CN1C[C@@H]2C[C@H](CO)O[C@@H]2C1 | 0.0 |
| C#CN1C[C@@H]2C[C@@H](CO)O[C@@H]2C1 | 0.8 |
| C#CN1C[C@@H]2C[C@H](CO)O[C@H]2C1 | 58.8 |

## C8H13N5O4S

| isomer | relative enthalpy (kJ/mol) |
| --- | --- |
| NS(=O)(=O)[C@@H]1COCN[C@H]1[C@H](O)c1cnncn1 | 0.0 |
| NS(=O)(=O)[C@@H]1COCN[C@@H]1[C@@H](O)c1cnncn1 | 9.1 |
| NS(=O)(=O)[C@@H]1COCN[C@@H]1[C@H](O)c1cnncn1 | 12.1 |
| NS(=O)(=O)[C@@H]1COCN[C@H]1[C@@H](O)c1cnncn1 | 3.4 |

## C7H6F3N3O4S

| isomer | relative enthalpy (kJ/mol) |
| --- | --- |
| NS(=O)(=O)c1cc(C(F)(F)F)ncc1/C(O)=N\O | 19.8 |
| NS(=O)(=O)c1cc(C(F)(F)F)ncc1/C(O)=N/O | 0.0 |

## C10H22ClNSSi

| isomer | relative enthalpy (kJ/mol) |
| --- | --- |
| CN(C)C[Si@@](C)(CCl)[C@@H]1CCCSC1 | 0.0 |
| CN(C)C[Si@@](C)(CCl)[C@H]1CCCSC1 | 3.6 |